**Calculated conformers (isolated molecules, atoms numbered as in the SMILES, hydrogens last, from a machine-learned potential, ±0.1 kcal/mol)**

**Nc1cn(CS[C@@H]2C[C@@H](O)CO2)cc1/N=C/[C@H]1OCCN1B(O)O**

conformer  shape                                                                                                                          ΔE (kcal/mol)
1          H25-N1-C2-C3 39°; C3-N4-C5-S6 139°; N4-C5-S6-C7 -67°; C5-S6-C7-C8 90°; C8-C9-O10-H34 -150°; hydrogen bond O23-H···N15 1.96 Å   0.00
2          H25-N1-C2-C3 -39°; C3-N4-C5-S6 -60°; N4-C5-S6-C7 -52°; C5-S6-C7-C8 -66°; C8-C9-O10-H34 176°; hydrogen bond O23-H···N15 2.00 Å  1.64
3          H25-N1-C2-C3 171°; C3-N4-C5-S6 -104°; N4-C5-S6-C7 59°; C5-S6-C7-C8 178°; C8-C9-O10-H34 66°                                     3.31
4          H25-N1-C2-C3 -160°; C3-N4-C5-S6 61°; N4-C5-S6-C7 66°; C5-S6-C7-C8 -75°; C8-C9-O10-H34 65°                                      6.61
5          H25-N1-C2-C3 -45°; C3-N4-C5-S6 111°; N4-C5-S6-C7 -63°; C5-S6-C7-C8 76°; C8-C9-O10-H34 58°                                      6.83

**CN(C)C[P@@](C)c1cnncn1**

conformer  shape                                                  ΔE (kcal/mol)
1          C1-N2-C4-P5 -72°; N2-C4-P5-C6 176°; C4-P5-C7-C8 45°    0.00
2          C1-N2-C4-P5 -75°; N2-C4-P5-C6 -27°; C4-P5-C7-C8 -135°  1.54
3          C1-N2-C4-P5 -162°; N2-C4-P5-C6 74°; C4-P5-C7-C8 124°   1.77
4          C1-N2-C4-P5 61°; N2-C4-P5-C6 171°; C4-P5-C7-C8 128°    2.01
5          C1-N2-C4-P5 -130°; N2-C4-P5-C6 -47°; C4-P5-C7-C8 59°   2.66

**c1ccc(CCN2C[C@@H]3OCC[C@@]34OCCC[C@H]24)nc1**

conformer  shape                                                                                                               ΔE (kcal/mol)
1          C3-C4-C5-C6 -107°; C4-C5-C6-N7 61°; C5-C6-N7-C8 75°; C12 on C13 axial; C9 on C13 equatorial; N7 on C18 equatorial   0.00
2          C3-C4-C5-C6 108°; C4-C5-C6-N7 176°; C5-C6-N7-C8 69°; C12 on C13 axial; C9 on C13 equatorial; N7 on C18 equatorial   0.51
3          C3-C4-C5-C6 118°; C4-C5-C6-N7 -54°; C5-C6-N7-C8 152°; C12 on C13 axial; C9 on C13 equatorial; N7 on C18 equatorial  0.61
4          C3-C4-C5-C6 116°; C4-C5-C6-N7 -64°; C5-C6-N7-C8 86°; C12 on C13 axial; C9 on C13 equatorial; N7 on C18 equatorial   0.70
5          C3-C4-C5-C6 -97°; C4-C5-C6-N7 178°; C5-C6-N7-C8 70°; C12 on C13 axial; C9 on C13 equatorial; N7 on C18 equatorial   1.26

**c1ccc(CCN2C[C@@H]3OCC[C@]34OCCC[C@H]24)nc1**

conformer  shape                                                                                                         ΔE (kcal/mol)
1          C3-C4-C5-C6 -114°; C4-C5-C6-N7 59°; C5-C6-N7-C8 78°; C12 on C13 axial; C9 on C13 equatorial; N7 on C18 axial  0.00
2          C3-C4-C5-C6 69°; C4-C5-C6-N7 55°; C5-C6-N7-C8 75°; C12 on C13 axial; C9 on C13 equatorial; N7 on C18 axial    1.84
3          C3-C4-C5-C6 107°; C4-C5-C6-N7 178°; C5-C6-N7-C8 74°; C12 on C13 axial; C9 on C13 equatorial; N7 on C18 axial  2.10
4          C3-C4-C5-C6 79°; C4-C5-C6-N7 62°; C5-C6-N7-C8 -86°; C12 on C13 axial; C9 on C13 equatorial; N7 on C18 axial   2.82

**CO/C(Cc1ccc(C)cc1)=N/O**

conformer  shape                                                                        ΔE (kcal/mol)
1          C1-O2-C3-C4 -176°; O2-C3-C4-C5 84°; C3-C4-C5-C6 91°; C3-N12-O13-H26 -177°    0.00
2          C1-O2-C3-C4 -176°; O2-C3-C4-C5 81°; C3-C4-C5-C6 71°; C3-N12-O13-H26 -176°    0.00
3          C1-O2-C3-C4 -177°; O2-C3-C4-C5 85°; C3-C4-C5-C6 94°; C3-N12-O13-H26 -178°    0.01
4          C1-O2-C3-C4 -179°; O2-C3-C4-C5 -12°; C3-C4-C5-C6 -86°; C3-N12-O13-H26 -180°  1.54

**C[C@@H]1SC[C@@]2(Cl)NCC[C@@]23COC[C@@]13[Si](C)(C)C**

conformer  shape                                                                                                                                                               ΔE (kcal/mol)
1          C13-C14-Si15-C16 -79°; C1 on C2 equatorial; Cl6 on C5 axial; N7 on C5 equatorial; C9 on C10 equatorial; C11 on C10 axial; C13 on C14 equatorial; Si15 on C14 axial  0.00
2          C13-C14-Si15-C16 -175°                                                                                                                                              4.31